# Bonds broken and formed (computed, isolated molecules, 298.15 K, bond dissociation enthalpies in kcal/mol, ±0.5 kcal/mol)

CC(C)(C)c1ccc(C(F)(F)F)s1 + [H][H] (hydrogen) → FC(F)F (fluoroform) + CC(C)(C)c1cccs1 (2-tert-butylthiophene): ΔH -6.1 kcal/mol
  broken: C-C in CC(C)(C)c1ccc(C(F)(F)F)s1 113.8, H-H in [H][H] (hydrogen) 104.1
  formed: C-H in FC(F)F (fluoroform) 106.6, C-H in CC(C)(C)c1cccs1 (2-tert-butylthiophene) 117.4

CC(C)c1ccc(C(C)C)s1 + ClCl (chlorine) → CCl (chloromethane) + CC(C)c1ccc(C(C)Cl)s1: ΔH -21.0 kcal/mol
  broken: C-C in CC(C)c1ccc(C(C)C)s1 73.8, Cl-Cl in ClCl (chlorine) 57.8
  formed: C-Cl in CCl (chloromethane) 83.6, C-Cl in CC(C)c1ccc(C(C)Cl)s1 69.0

CC(C)c1ccc(CO)s1 + N (ammonia) → CC(C)c1ccc(N)s1 + CO (methanol): ΔH 11.0 kcal/mol
  broken: C-C in CC(C)c1ccc(CO)s1 104.1, N-H in N (ammonia) 107.2
  formed: C-N in CC(C)c1ccc(N)s1 104.3, C-H in CO (methanol) 96.0

CC(C)c1ccc(Cc2ccccc2)s1 + ClCl (chlorine) → CC(C)c1ccc(Cl)s1 + ClCc1ccccc1 (chloromethylbenzene): ΔH -16.2 kcal/mol
  broken: C-C in CC(C)c1ccc(Cc2ccccc2)s1 95.5, Cl-Cl in ClCl (chlorine) 57.8
  formed: C-Cl in CC(C)c1ccc(Cl)s1 97.9, C-Cl in ClCc1ccccc1 (chloromethylbenzene) 71.6

CCc1ccc(C(=O)O)s1 + C (methane) → CC(C)c1ccc(C(=O)O)s1 + [H][H] (hydrogen): ΔH 11.0 kcal/mol
  broken: C-H in CCc1ccc(C(=O)O)s1 83.1, C-H in C (methane) 104.7
  formed: C-C in CC(C)c1ccc(C(=O)O)s1 72.7, H-H in [H][H] (hydrogen) 104.1

CCc1ccc(C=O)s1 + BrBr (bromine) → O=Cc1ccc(Br)s1 + CCBr (bromoethane): ΔH -0.5 kcal/mol
  broken: C-C in CCc1ccc(C=O)s1 107.6, Br-Br in BrBr (bromine) 46.0
  formed: C-Br in O=Cc1ccc(Br)s1 83.2, C-Br in CCBr (bromoethane) 70.9

CCc1ccc([N+](=O)[O-])s1 + O (water) → CC(O)c1ccc([N+](=O)[O-])s1 + [H][H] (hydrogen): ΔH 19.1 kcal/mol
  broken: C-H in CCc1ccc([N+](=O)[O-])s1 82.5, O-H in O (water) 118.6
  formed: C-O in CC(O)c1ccc([N+](=O)[O-])s1 77.9, H-H in [H][H] (hydrogen) 104.1